Acidities (computed, gas phase, 298.15 K, machine-learned potential, ±0.019 eV)

CC(C#N)CCN:

ion formed	atom	deprotonation enthalpy (eV)
C[C-](C#N)CCN	C	16.148
CC(C#N)CC[NH-]	N	16.655

C=CCOC=CC(C)=O:

ion formed	atom	deprotonation enthalpy (eV)
C=CCOC=CC([CH2-])=O	C	15.861

NCNC(=O)CCl:

ion formed	atom	deprotonation enthalpy (eV)
NC[N-]C(=O)CCl	N	15.255
NCNC(=O)[CH-]Cl	C	15.781
[NH-]CNC(=O)CCl	N	16.483